## Conformers, calculated (gas phase, atoms numbered as in the SMILES, hydrogens last, machine-learned potential, ±0.004 eV)

### C[C@@H](CBr)[C@H]1CC[C@@H]1S(=O)(=O)CO

{"conformer": "1", "shape": "C1-C2-C3-Br4 -66°; C1-C2-C5-C6 63°; C7-C8-S9-O10 -50°; C8-S9-C12-O13 66°; S9-C12-O13-H28 56°", "energy_above_the_lowest_ev": 0.000}
{"conformer": "2", "shape": "C1-C2-C3-Br4 66°; C1-C2-C5-C6 -41°; C7-C8-S9-O10 -38°; C8-S9-C12-O13 68°; S9-C12-O13-H28 54°", "energy_above_the_lowest_ev": 0.054}
{"conformer": "3", "shape": "C1-C2-C3-Br4 -66°; C1-C2-C5-C6 -64°; C7-C8-S9-O10 66°; C8-S9-C12-O13 -66°; S9-C12-O13-H28 -55°", "energy_above_the_lowest_ev": 0.090}
{"conformer": "4", "shape": "C1-C2-C3-Br4 -71°; C1-C2-C5-C6 168°; C7-C8-S9-O10 178°; C8-S9-C12-O13 67°; S9-C12-O13-H28 56°", "energy_above_the_lowest_ev": 0.093}
{"conformer": "5", "shape": "C1-C2-C3-Br4 -65°; C1-C2-C5-C6 -59°; C7-C8-S9-O10 -40°; C8-S9-C12-O13 -70°; S9-C12-O13-H28 -53°", "energy_above_the_lowest_ev": 0.107}

### C[C@@H](CBr)[C@H]1CC[C@H]1S(=O)(=O)CO

{"conformer": "1", "shape": "C1-C2-C3-Br4 62°; C1-C2-C5-C6 59°; C7-C8-S9-O10 48°; C8-S9-C12-O13 -68°; S9-C12-O13-H28 -53°", "energy_above_the_lowest_ev": 0.000}
{"conformer": "2", "shape": "C1-C2-C3-Br4 63°; C1-C2-C5-C6 54°; C7-C8-S9-O10 -64°; C8-S9-C12-O13 -75°; S9-C12-O13-H28 -49°", "energy_above_the_lowest_ev": 0.018}
{"conformer": "3", "shape": "C1-C2-C3-Br4 -72°; C1-C2-C5-C6 50°; C7-C8-S9-O10 -54°; C8-S9-C12-O13 -67°; S9-C12-O13-H28 -62°", "energy_above_the_lowest_ev": 0.049}
{"conformer": "4", "shape": "C1-C2-C3-Br4 69°; C1-C2-C5-C6 -29°; C7-C8-S9-O10 35°; C8-S9-C12-O13 -68°; S9-C12-O13-H28 -53°", "energy_above_the_lowest_ev": 0.051}
{"conformer": "5", "shape": "C1-C2-C3-Br4 -169°; C1-C2-C5-C6 -41°; C7-C8-S9-O10 28°; C8-S9-C12-O13 -67°; S9-C12-O13-H28 -54°", "energy_above_the_lowest_ev": 0.060}

### FCC[C@@H](Cl)CCl

{"conformer": "1", "shape": "F1-C2-C3-C4 61°; C2-C3-C4-Cl5 67°; C3-C4-C6-Cl7 -56°", "energy_above_the_lowest_ev": 0.000}
{"conformer": "2", "shape": "F1-C2-C3-C4 -69°; C2-C3-C4-Cl5 -59°; C3-C4-C6-Cl7 65°", "energy_above_the_lowest_ev": 0.006}
{"conformer": "3", "shape": "F1-C2-C3-C4 62°; C2-C3-C4-Cl5 66°; C3-C4-C6-Cl7 173°", "energy_above_the_lowest_ev": 0.026}
{"conformer": "4", "shape": "F1-C2-C3-C4 -70°; C2-C3-C4-Cl5 -64°; C3-C4-C6-Cl7 168°", "energy_above_the_lowest_ev": 0.045}
{"conformer": "5", "shape": "F1-C2-C3-C4 178°; C2-C3-C4-Cl5 -66°; C3-C4-C6-Cl7 60°", "energy_above_the_lowest_ev": 0.047}